**Heats of reaction (calculated, isolated molecules, 298.15 K, from a machine-learned potential, ±0.8 kcal/mol)**

| reaction | ΔH (kcal/mol) |
| --- | --- |
| Sc1nc(Cl)co1 + ClCl (chlorine) → Sc1nc(Cl)c(Cl)o1 + Cl (hydrogen chloride) | -24.4 |
| Sc1nc(Cl)co1 + O[N+](=O)[O-] (nitric acid) → O=[N+]([O-])c1oc(S)nc1Cl + O (water) | -20.2 |
| CCC(N)(C#N)c1ccc(C)cc1 + ClCl (chlorine) → Cc1ccc(C(N)(C#N)C(C)Cl)cc1 + Cl (hydrogen chloride) | -30.2 |
| CCC(N)(C#N)c1ccc(C)cc1 + C (methane) → CCC(N)C#N + Cc1ccc(C)cc1 | 5.3 |
| CCC(N)(C#N)c1ccc(C)cc1 + O (water) → CCC(N)(C(N)=O)c1ccc(C)cc1 | -18.6 |
| CCC(N)(C#N)c1ccc(C)cc1 + C (methane) → CC#N (acetonitrile) + CCC(N)c1ccc(C)cc1 | 2.8 |
| CCC(N)(C#N)c1ccc(C)cc1 + O[N+](=O)[O-] (nitric acid) → CCC(N)(C#N)c1ccc(C)c([N+](=O)[O-])c1 + O (water) | -28.3 |
| CCC(N)(C#N)c1ccc(C)cc1 + ClCl (chlorine) → CCC(N)(C#N)c1ccc(C)cc1Cl + Cl (hydrogen chloride) | -25.5 |
| CCC(N)(C#N)c1ccc(C)cc1 + ClCl (chlorine) → Cc1ccc(C(N)(C#N)CCCl)cc1 + Cl (hydrogen chloride) | -27.3 |
| CCC(N)(C#N)c1ccc(C)cc1 + ClCl (chlorine) → CCC(N)(C#N)c1ccc(C)c(Cl)c1 + Cl (hydrogen chloride) | -30.2 |